Bonds broken and formed (calculated, gas phase, 298.15 K, bond dissociation enthalpies in kcal/mol, ±0.5 kcal/mol)

CSC1CCCC(CO)C1 + F (hydrogen fluoride) -> OCC1CCCC(F)C1 + CS (methanethiol): ΔH 7.6 kcal/mol
  broken: C-S in CSC1CCCC(CO)C1 72.9, F-H in F (hydrogen fluoride) 136.3
  formed: C-F in OCC1CCCC(F)C1 115.5, S-H in CS (methanethiol) 86.1